# Geometry, calculated (gas phase, Å, at the energy minimum)

## CC(=O)OCC#CC1CC1, C8H10O2

Rotational constants (GHz): 2.814, 0.575, 0.530

20
CC(=O)OCC#CC1CC1
C 1.0463 0.1333 0.9855
C -1.5607 0.5757 1.3094
H -2.6201 -2.1816 -1.4094
H 3.7725 -0.7238 -0.8890
O -2.3627 -0.4001 0.6223
H 4.2978 1.1512 0.7103
O -2.0350 0.7612 -1.2765
H -3.5704 -1.0079 -2.3403
H -1.8393 0.4746 2.3543
H -1.8238 1.5698 0.9542
C -3.2647 -1.3066 -1.3442
C 3.2987 1.0838 0.3095
C -2.4943 -0.1918 -0.7051
C -0.1348 0.3368 1.1297
H 2.9242 -0.7821 1.4437
H 2.2663 0.1637 -1.4184
H 2.7883 2.0229 0.1671
C 2.9869 -0.0281 -0.6394
C 2.4513 -0.0793 0.7740
H -4.1264 -1.5716 -0.7377

## CC(=O)OCC#CCC#N, C7H7NO2

Rotational constants (GHz): 3.032, 0.498, 0.491

17
CC(=O)OCC#CCC#N
H -2.9495 -2.3177 -0.9016
C -0.6611 1.4373 0.4972
O 0.7661 1.5534 0.4530
C -1.1264 0.2055 -0.1337
H 3.1731 2.0048 1.1495
H -1.2867 -2.8573 -1.0471
H -0.9994 1.4769 1.5303
O 0.8615 0.1276 2.1890
H 3.2058 0.4772 0.2818
C 1.4222 0.8086 1.3730
C 2.9037 0.9538 1.2126
N -2.1407 -1.8690 -3.9007
C -1.9690 -2.0426 -1.2897
H 3.4050 0.4793 2.0480
H -1.0309 2.3019 -0.0457
C -2.0629 -1.9367 -2.7502
C -1.5107 -0.8031 -0.6656

## CC(=O)OCC#CCCl, C6H7ClO2

Rotational constants (GHz): 3.354, 0.456, 0.452

16
CC(=O)OCC#CCCl
H 0.8219 -0.6748 3.5353
C -0.9091 1.1385 0.5147
O -0.3931 0.2443 1.5093
H -0.3720 2.0836 0.5589
C -0.8214 0.5734 -0.8275
Cl -2.1604 -1.3861 -3.6968
C -0.7722 0.1050 -1.9365
H 2.4555 -0.6686 2.8125
H -1.9486 1.2928 0.7890
C 1.3958 -0.7906 2.6198
H -0.5942 0.3321 -4.0167
O 1.6776 0.9102 0.9363
H 1.2058 -1.7901 2.2323
C 0.9565 0.2158 1.6010
H 0.1491 -1.1337 -3.3592
C -0.6912 -0.4520 -3.2724

## CC(=O)OCC#COc1ccccc1, C11H10O3

Rotational constants (GHz): 1.399, 0.344, 0.294

24
CC(=O)OCC#COc1ccccc1
C -3.5776 -1.8665 -0.7334
H -0.0272 0.6702 0.5382
C 1.0590 0.9994 2.3771
C 2.0834 0.3123 0.3403
O -2.3267 -0.7682 -2.3850
C 3.3318 0.2828 0.9418
O 2.0676 -0.0478 -1.0123
C 3.4331 0.6227 2.2835
H 0.1735 1.2747 2.9316
H 4.1963 0.0004 0.3594
C -2.7345 -0.6852 -1.1030
H -1.3898 0.1875 -3.8837
C 0.9354 0.6622 1.0310
H -4.3713 -2.0042 -1.4636
H 4.4004 0.6067 2.7645
O -2.4373 0.2231 -0.3703
H 2.3803 1.2471 4.0489
C -1.4458 0.2900 -2.8043
H -2.9576 -2.7611 -0.7454
C 2.2979 0.9829 3.0048
H -3.9921 -1.7182 0.2570
C 0.9263 0.0636 -1.6297
C -0.1281 0.1780 -2.1958
H -1.8969 1.2475 -2.5517